Distorted molecules: computed positions (Å), displacements from the relaxed shape (Å), forces (eV/Å, ±0.009) and work on the way back, half of force times distance (eV); atoms in the order of the SMILES, hydrogens last

## O=[N+]([O-])[C@H]1C=C[C@@H](c2ccc(F)cc2)C=C1

atom x y z dx dy dz Fx Fy Fz work
O1 -1.635 -2.942 -3.236 0.005 -0.024 -0.014 0.623 1.275 1.456 0.024
N2 -1.105 -2.161 -2.402 -0.002 0.012 0.016 -0.803 -1.314 -1.726 0.021
O3 0.098 -1.991 -2.306 0.000 0.022 -0.011 -0.473 0.136 0.270 0.000
C4 -2.070 -1.364 -1.474 -0.051 0.012 0.014 3.459 0.249 0.586 0.083
C5 -1.733 -1.813 -0.094 0.008 -0.015 -0.011 0.170 1.310 1.448 0.017
C6 -1.288 -0.926 0.841 0.004 0.029 -0.003 -0.428 -3.090 -0.310 0.045
C7 -0.995 0.455 0.585 -0.005 -0.036 -0.006 -0.091 3.036 0.083 0.055
C8 0.462 0.789 0.886 -0.011 0.000 0.010 0.790 -0.973 -0.912 0.009
C9 0.837 1.651 1.867 -0.004 -0.031 -0.010 0.408 1.531 1.432 0.032
C10 2.203 1.951 2.152 0.022 -0.002 0.015 -0.992 -0.556 -0.761 0.016
C11 3.134 1.309 1.365 -0.005 -0.003 -0.011 -0.028 0.919 1.074 0.007
F12 4.424 1.585 1.663 -0.012 0.021 0.044 -0.062 -0.442 -0.609 0.018
C13 2.776 0.431 0.340 -0.033 0.013 -0.031 3.904 0.341 0.598 0.071
C14 1.508 0.163 0.125 0.040 0.003 0.001 -4.571 -0.764 -0.730 0.093
C15 -1.346 0.915 -0.816 0.002 0.005 -0.013 0.375 0.786 0.506 0.001
C16 -1.781 0.076 -1.738 0.016 -0.003 0.003 -0.953 0.051 -0.902 0.009
H17 -3.008 -1.654 -1.763 0.003 0.037 0.046 -2.234 -0.757 -0.913 0.038
H18 -1.905 -2.846 0.179 0.021 -0.010 0.019 -0.003 0.019 -0.125 0.001
H19 -1.050 -1.293 1.850 0.059 0.022 0.001 -0.200 0.122 -0.492 0.005
H20 -1.597 1.091 1.299 -0.019 -0.001 0.007 0.486 -0.531 -0.565 0.006
H21 0.086 2.189 2.461 0.009 0.013 -0.003 0.190 -0.359 -0.258 0.001
H22 2.492 2.666 2.917 0.009 0.023 0.006 -0.039 -0.258 -0.166 0.004
H23 3.589 -0.046 -0.202 -0.003 0.013 -0.003 -0.253 0.069 -0.043 -0.001
H24 1.161 -0.543 -0.648 -0.027 -0.006 0.008 0.516 0.351 0.339 0.007
H25 -1.213 1.993 -1.066 -0.004 0.036 -0.024 -0.033 -1.011 0.329 0.022
H26 -2.061 0.435 -2.736 -0.038 -0.005 0.000 0.241 -0.138 0.386 0.004

Sum of the work: 0.588 eV. Energy above the relaxed shape: 0.573 eV

## C=CC/C(=N\C)[Si](C)(C)C

atom x y z dx dy dz Fx Fy Fz work
C1 -1.108 0.920 2.364 -0.020 -0.014 -0.038 -3.915 1.485 3.211 0.032
C2 0.142 0.551 2.482 0.007 0.136 -0.003 -2.630 -1.551 1.924 0.118
C3 0.956 0.120 1.490 -0.133 -0.114 0.157 6.699 3.082 -7.855 1.238
C4 0.498 0.398 0.023 0.030 -0.113 0.046 -0.762 3.289 -1.216 0.225
N5 0.589 1.610 -0.540 0.165 -0.057 0.036 -2.549 -5.158 -0.074 0.065
C6 0.951 2.693 0.198 -0.057 -0.115 0.075 -0.483 3.757 -1.083 0.243
Si7 -0.340 -0.838 -1.150 -0.080 0.081 -0.125 2.670 -2.118 0.949 0.252
C8 -1.406 -0.365 -2.518 -0.008 -0.128 -0.191 2.682 10.071 6.648 1.290
C9 1.219 -1.836 -1.845 0.047 -0.002 -0.038 -1.221 0.040 -0.377 0.022
C10 -1.374 -1.899 -0.072 -0.198 0.178 -0.195 8.533 -2.374 0.324 1.088
H11 -1.642 1.253 1.504 -0.143 -0.021 0.043 0.108 0.131 -0.735 0.025
H12 -1.814 0.994 3.381 -0.108 -0.042 0.098 2.114 -0.184 -2.760 0.246
H13 0.293 0.046 3.349 -0.212 -0.045 -0.103 0.993 -0.542 3.224 0.259
H14 2.021 0.991 1.468 0.056 0.122 -0.026 -2.489 -2.148 0.343 0.205
H15 1.592 -0.727 1.202 0.134 0.069 -0.151 -0.667 -0.870 2.131 0.236
H16 0.589 3.630 -0.297 -0.054 -0.093 0.038 -0.023 -0.701 0.256 -0.038
H17 0.781 2.851 1.217 0.016 0.026 0.029 -0.557 -0.669 1.797 -0.013
H18 1.951 2.736 0.003 -0.144 -0.057 -0.013 3.319 0.700 0.020 0.259
H19 -2.193 0.332 -1.604 0.053 0.058 0.268 1.591 -2.053 -2.922 0.409
H20 -0.783 0.578 -2.829 0.088 0.090 0.118 -1.670 -1.921 -1.122 0.226
H21 -1.878 -1.085 -2.930 -0.096 -0.052 0.038 -3.178 -4.216 -3.669 -0.192
H22 1.884 -2.139 -1.040 0.006 0.050 0.013 0.209 0.268 0.177 -0.008
H23 0.848 -2.844 -2.252 0.027 -0.142 0.115 0.666 1.609 -0.155 0.114
H24 1.781 -1.136 -2.563 0.067 0.048 -0.069 -0.837 -1.464 0.760 0.089
H25 -1.970 -1.535 0.554 0.079 0.058 -0.008 -6.167 3.033 4.102 0.172
H26 -1.468 -2.853 -0.428 0.050 0.104 -0.003 -1.248 -2.279 -0.987 0.148
H27 -0.609 -2.227 0.977 -0.066 0.194 0.034 -1.190 0.784 -2.907 -0.066

Sum of the work: 6.642 eV. Energy above the relaxed shape: 7.418 eV

## C[C@@H](CC1CC1)OC(=O)Cc1ccco1

atom x y z dx dy dz Fx Fy Fz work
C1 3.209 0.385 -1.269 0.141 -0.039 0.053 -12.585 1.300 -8.040 1.126
C2 1.820 0.125 -0.503 -0.067 -0.043 -0.089 7.970 8.555 2.798 0.575
C3 1.422 1.398 0.253 -0.029 0.010 -0.120 3.857 -2.280 6.764 0.473
C4 0.303 1.207 1.220 0.074 0.075 0.006 -5.189 -2.822 -3.259 0.308
C5 0.392 0.460 2.503 0.005 0.004 -0.043 0.109 -0.086 0.586 0.012
C6 -0.120 1.902 2.468 -0.142 -0.015 -0.008 8.818 0.319 -0.557 0.626
O7 0.832 -0.137 -1.149 0.097 0.074 0.055 -8.937 -5.328 -7.596 0.839
C8 0.649 -1.550 -1.530 0.052 -0.038 -0.049 -9.912 12.337 -0.524 0.479
O9 1.376 -2.324 -1.387 -0.055 0.030 -0.116 10.837 -10.415 2.008 0.571
C10 -0.727 -1.714 -1.989 0.047 0.069 0.081 -3.107 -0.756 -3.936 0.259
C11 -1.934 -1.196 -1.181 -0.088 0.091 -0.011 12.656 -8.252 -2.750 0.917
C12 -2.759 -0.363 -1.388 0.056 -0.018 -0.097 -9.948 7.982 2.472 0.470
C13 -3.496 -0.228 -0.039 -0.013 0.063 -0.015 3.237 -2.846 -2.278 0.094
C14 -2.831 -1.211 0.607 0.035 -0.009 -0.157 -4.527 1.249 8.736 0.771
O15 -1.838 -1.739 0.012 0.027 0.084 -0.070 0.893 -1.684 0.556 0.078
H16 3.199 -0.437 -1.794 -0.127 0.038 0.083 1.910 -4.623 -2.373 0.308
H17 3.792 0.734 -0.704 -0.141 0.010 0.025 9.000 4.094 7.662 0.518
H18 2.936 1.184 -2.165 0.099 -0.041 -0.141 0.744 -1.444 2.326 0.098
H19 2.091 -0.497 0.190 -0.009 0.165 -0.071 1.246 -4.282 4.085 0.504
H20 2.304 1.558 1.098 0.022 -0.132 0.083 -1.257 0.219 -2.360 0.126
H21 1.292 2.228 -0.279 0.024 0.016 0.043 -0.305 3.256 -2.536 0.032
H22 -0.645 0.829 0.517 0.020 -0.051 -0.142 1.991 1.005 2.068 0.153
H23 -0.357 -0.137 2.941 0.019 0.105 0.086 -0.993 -1.254 -0.651 0.103
H24 1.359 0.085 2.870 -0.029 -0.121 0.006 -0.138 1.134 0.020 0.067
H25 0.810 2.521 2.785 0.026 -0.113 0.038 -2.246 -0.155 -0.201 0.024
H26 -1.038 2.204 2.674 -0.054 0.005 -0.066 -3.754 0.978 0.913 -0.074
H27 -0.801 -2.833 -2.198 0.051 0.022 0.042 -0.247 1.332 0.446 -0.018
H28 -0.863 -1.247 -3.048 -0.006 0.019 -0.022 0.575 -0.624 1.685 0.026
H29 -3.205 0.221 -2.080 -0.187 -0.022 0.088 -0.072 1.330 -2.866 0.134
H30 -4.297 0.354 0.236 0.012 0.016 -0.021 -1.482 0.994 0.474 0.006
H31 -3.042 -1.535 1.805 -0.030 -0.011 0.027 0.854 0.764 -3.673 0.067

Sum of the work: 9.672 eV. Energy above the relaxed shape: 9.226 eV

## CC(=O)ONCF

atom x y z dx dy dz Fx Fy Fz work
C1 -0.900 -2.029 -0.317 0.026 0.019 -0.021 -2.801 -2.607 1.882 0.081
C2 0.091 -1.093 0.213 -0.009 -0.030 0.045 -3.623 1.670 -7.232 0.171
O3 0.775 -1.147 1.095 -0.029 0.017 -0.043 4.814 -0.935 7.278 0.234
O4 0.175 -0.060 -0.701 0.019 -0.050 -0.021 0.788 1.411 0.291 0.031
N5 1.152 1.003 -0.290 0.046 0.014 -0.009 -2.536 0.955 -1.952 0.043
C6 0.348 2.208 -0.040 -0.024 0.047 -0.076 3.842 -1.977 5.402 0.298
F7 -0.488 2.021 1.152 -0.017 0.025 0.025 0.782 0.304 -1.616 0.023
H8 -0.712 -2.403 -1.308 -0.024 -0.023 -0.004 0.322 0.250 -0.335 0.006
H9 -1.954 -1.594 -0.304 -0.051 -0.022 0.016 1.496 -0.372 -0.044 0.034
H10 -0.937 -2.963 0.389 0.000 -0.071 0.006 0.101 1.739 -1.252 0.065
H11 1.573 0.690 0.542 0.033 0.087 -0.016 0.459 -0.686 1.406 0.034
H12 -0.253 2.374 -0.814 -0.007 -0.072 -0.003 -2.350 1.018 -2.976 0.024
H13 1.112 2.990 0.283 0.018 0.054 0.000 -1.291 -0.769 -0.853 0.032

Sum of the work: 1.077 eV. Energy above the relaxed shape: 1.052 eV

## CO/C=C\N

atom x y z dx dy dz Fx Fy Fz work
C1 1.500 -1.349 -0.154 -0.038 -0.049 0.009 -0.165 0.651 -2.400 0.024
O2 0.729 -0.162 -0.476 0.012 0.028 -0.004 -0.568 -1.043 0.828 0.020
C3 0.017 0.292 0.634 -0.056 -0.035 0.011 2.573 -0.740 -0.450 0.062
C4 -1.093 0.930 0.550 0.026 0.022 0.069 -4.174 1.288 -2.973 0.143
N5 -1.827 0.906 -0.727 0.014 -0.011 -0.011 -1.764 2.163 2.760 0.039
H6 2.213 -1.075 0.540 -0.063 -0.037 -0.059 1.455 0.436 1.747 0.105
H7 2.068 -1.653 -1.057 0.017 -0.071 0.020 -0.619 0.355 0.327 0.015
H8 0.950 -2.198 0.187 0.010 -0.058 -0.008 -0.857 -0.291 0.245 -0.003
H9 0.485 0.314 1.567 -0.105 0.038 -0.005 1.191 -0.431 1.228 0.074
H10 -1.624 1.443 1.366 -0.029 0.085 0.028 0.584 -0.565 -0.375 0.038
H11 -1.268 0.737 -1.506 -0.004 0.036 0.008 1.170 -0.252 -1.199 0.012
H12 -2.413 1.775 -0.873 -0.048 0.012 -0.006 1.172 -1.571 0.262 0.038

Sum of the work: 0.565 eV. Energy above the relaxed shape: 0.570 eV